Enthalpies of isomers, calculated (isolated molecules, 298.15 K, machine-learned potential, ±0.3 kcal/mol)

**C14H15F3O**

isomer: relative enthalpy (kcal/mol)
OCC/C=C(/c1ccc(C(F)(F)F)cc1)C1CC1: 0.0
OCC/C=C(\c1ccc(C(F)(F)F)cc1)C1CC1: 0.7

**C13H17ClN6O3S**

CC[C@H]1N[C@H](N)[C@H]([C@@H](C)c2nncnc2/C=C(/Cl)C(=O)[N+](=O)[O-])S1: 0.0
CC[C@H]1N[C@H](N)[C@@H]([C@H](C)c2nncnc2/C=C(/Cl)C(=O)[N+](=O)[O-])S1: 1.4
CC[C@H]1N[C@H](N)[C@@H]([C@@H](C)c2nncnc2/C=C(\Cl)C(=O)[N+](=O)[O-])S1: 2.4
CC[C@H]1N[C@H](N)[C@@H]([C@H](C)c2nncnc2/C=C(\Cl)C(=O)[N+](=O)[O-])S1: 4.5

**C12H12O2**

C#CC[C@H]1CC[C@H](c2ccco2)C1=O: 0.0
C#CC[C@H]1CC[C@@H](c2ccco2)C1=O: 0.2

**C15H22N3O3P**

CP(C)c1cc(OC#C[C@H]2CCCC[C@@H]2CN)nn1C(=O)O: 0.0
CP(C)c1cc(OC#C[C@H]2CCCC[C@H]2CN)nn1C(=O)O: 3.9